# Calculated deprotonation enthalpies (isolated molecules, 298.15 K, machine-learned potential, ±0.5 kcal/mol)

## COCNC(=O)CBr

ion formed: atom | deprotonation enthalpy (kcal/mol)
COC[N-]C(=O)CBr: N | 349.4
COCNC(=O)[CH-]Br: C | 360.8

## C=Cc1ccc(S(C)(=O)=O)cc1

C=Cc1ccc(S([CH2-])(=O)=O)cc1: C | 361.9